## Geometry (calculated, isolated molecules, Å, at the energy minimum)

### NC(=O)c1cscc1CO, C6H7NO2S

17
NC(=O)c1cscc1CO C6H7NO2S
N -0.3800 -1.7433 -2.0069
C -0.2064 -0.5333 -1.4126
O 0.0373 0.4702 -2.0682
C -0.3660 -0.5047 0.0611
C -1.1226 -1.4057 0.7667
S -1.1219 -1.0652 2.4346
C -0.1010 0.2905 2.2119
C 0.2279 0.4933 0.9027
C 1.0990 1.6237 0.4287
O 0.3837 2.5921 -0.3060
H -0.2008 -1.7892 -2.9939
H -0.3071 -2.5859 -1.4701
H -1.7125 -2.2199 0.3791
H 0.2081 0.8811 3.0583
H 1.5196 2.1309 1.2951
H 1.9282 1.2226 -0.1620
H 0.1146 2.1427 -1.1184

Rotational constants (GHz): 1.543, 1.061, 0.658

### NC(=O)c1cscc1Cc1ccccc1, C12H11NOS

26
NC(=O)c1cscc1Cc1ccccc1 C12H11NOS
N 0.2989 1.5252 -2.6914
C -0.6013 0.7227 -2.0501
O -1.6826 1.1305 -1.6683
C -0.1859 -0.6975 -1.9031
C 0.5506 -1.3715 -2.8411
S 0.7819 -3.0057 -2.4135
C -0.0955 -2.8005 -0.9561
C -0.5675 -1.5285 -0.7999
C -1.3144 -1.0482 0.4121
C -0.4884 -0.0841 1.2342
C -0.8900 1.2385 1.4065
C -0.1195 2.1187 2.1615
C 1.0621 1.6862 2.7508
C 1.4723 0.3668 2.5811
C 0.7025 -0.5086 1.8262
H 0.0868 2.5075 -2.6944
H 1.2661 1.2595 -2.7002
H 0.9206 -0.9931 -3.7796
H -0.2191 -3.6278 -0.2765
H -2.2344 -0.5581 0.1008
H -1.5792 -1.9139 1.0210
H -1.7991 1.5801 0.9315
H -0.4438 3.1426 2.2861
H 1.6601 2.3698 3.3368
H 2.3899 0.0216 3.0368
H 1.0289 -1.5322 1.6887

Rotational constants (GHz): 0.866, 0.400, 0.327

### NC(=O)c1cscc1[N+](=O)[O-], C5H4N2O3S

15
NC(=O)c1cscc1[N+](=O)[O-] C5H4N2O3S
N 2.2771 0.2322 -0.4114
C 1.3671 1.0665 0.1180
O 1.6321 2.2099 0.4490
C -0.0512 0.5756 0.3013
C -0.8834 1.4488 0.9522
S -2.4866 0.8985 1.0806
C -2.1311 -0.5295 0.2430
C -0.8086 -0.5793 -0.1038
N -0.3598 -1.7747 -0.8035
O 0.8303 -2.0758 -0.7696
O -1.2107 -2.4447 -1.3623
H 3.2151 0.5802 -0.4886
H 2.0607 -0.7344 -0.5786
H -0.5781 2.4071 1.3363
H -2.8728 -1.2806 0.0375

Rotational constants (GHz): 1.106, 1.071, 0.551

### NCc1ccsc1, C5H7NS

14
NCc1ccsc1 C5H7NS
N 0.8945 -1.8432 0.5813
C 1.2050 -0.4134 0.5654
C 0.0386 0.3635 0.0357
C -0.6327 0.0523 -1.1842
C -1.6533 0.9150 -1.4568
S -1.8156 2.1096 -0.2404
C -0.5087 1.4548 0.6507
H 0.1252 -2.0204 1.2142
H 1.6871 -2.3711 0.9211
H 1.4846 -0.0067 1.5430
H 2.0612 -0.2740 -0.0969
H -0.3637 -0.7841 -1.8101
H -2.3178 0.9123 -2.3039
H -0.2045 1.9053 1.5810

Rotational constants (GHz): 5.994, 1.408, 1.204

### NCc1cscc1C(F)(F)F, C6H6F3NS

17
NCc1cscc1C(F)(F)F C6H6F3NS
N 1.2743 -2.0277 0.2658
C 0.0880 -1.5738 -0.4567
C -0.6089 -0.3750 0.1354
C -1.6896 -0.4647 0.9680
S -2.2158 1.0604 1.5390
C -0.9988 1.8706 0.6657
C -0.2210 0.9928 -0.0339
C 0.8925 1.4417 -0.9165
F 0.6837 1.1034 -2.1968
F 2.0678 0.8882 -0.5674
F 1.0574 2.7655 -0.8785
H 1.9843 -1.3081 0.2524
H 1.0440 -2.1893 1.2378
H 0.3806 -1.3642 -1.4844
H -0.6220 -2.3995 -0.4932
H -2.2024 -1.3634 1.2706
H -0.9142 2.9430 0.6928

Rotational constants (GHz): 1.238, 0.864, 0.582